Calculated vibrations (gas phase, harmonic):

**O=C1C[C@H](Cl)CN1C1CC1, C7H10ClNO**

Harmonic vibrations (cm^-1): 51, 72, 103, 167, 184, 326, 337, 372, 407, 514, 576, 625, 664, 705, 776, 811, 841, 893, 913, 951, 973, 1031, 1036, 1062, 1073, 1080, 1127, 1147, 1180, 1200, 1216, 1228, 1265, 1286, 1305, 1325, 1333, 1412, 1458, 1461, 1469, 1514, 1526, 1783, 3000, 3058, 3115, 3140, 3144, 3149, 3154, 3167, 3240, 3262
Zero-point energy: 103.2 kcal/mol
Entropy at 298.15 K (vibrations below 60 cm^-1 counted as 60): 403.8 J/(mol K)
Rotational constants (GHz): 1.752, 0.884, 0.724

**O=C1C[C@H](Cl)CN1Cc1ccccc1, C11H12ClNO**

Harmonic vibrations (cm^-1): 22, 39, 45, 84, 113, 186, 223, 304, 331, 348, 376, 410, 469, 506, 561, 597, 627, 664, 679, 709, 716, 774, 827, 832, 866, 907, 933, 948, 969, 994, 1010, 1018, 1034, 1049, 1060, 1082, 1108, 1173, 1181, 1196, 1200, 1229, 1237, 1267, 1295, 1300, 1327, 1331, 1353, 1374, 1390, 1460, 1463, 1484, 1490, 1527, 1533, 1634, 1654, 1770, 3005, 3054, 3058, 3100, 3119, 3145, 3154, 3168, 3176, 3187, 3197, 3208
Zero-point energy: 132.8 kcal/mol
Entropy at 298.15 K (vibrations below 60 cm^-1 counted as 60): 464.2 J/(mol K)
Rotational constants (GHz): 1.354, 0.328, 0.298

**O=C1C[C@H](Cl)CN1O, C4H6ClNO2**

Harmonic vibrations (cm^-1): 92, 165, 216, 239, 303, 360, 418, 485, 496, 606, 676, 770, 837, 929, 960, 1062, 1069, 1130, 1180, 1210, 1223, 1270, 1273, 1331, 1349, 1423, 1473, 1528, 1544, 1770, 3043, 3076, 3122, 3137, 3149, 3613
Zero-point energy: 66.5 kcal/mol
Entropy at 298.15 K (vibrations below 60 cm^-1 counted as 60): 360.4 J/(mol K)
Rotational constants (GHz): 3.886, 1.059, 0.867

**O=C1C[C@H](F)CN1Br, C4H5BrFNO**

Harmonic vibrations (cm^-1): 79, 111, 150, 187, 297, 378, 452, 537, 572, 690, 792, 867, 904, 953, 986, 1056, 1105, 1176, 1192, 1248, 1274, 1298, 1346, 1379, 1411, 1452, 1518, 1801, 3034, 3079, 3116, 3125, 3151
Zero-point energy: 58.2 kcal/mol
Entropy at 298.15 K (vibrations below 60 cm^-1 counted as 60): 372.4 J/(mol K)
Rotational constants (GHz): 2.715, 0.884, 0.720

**O=C1C[C@H](F)CN1C1CC1, C7H10FNO**

Harmonic vibrations (cm^-1): 66, 74, 113, 170, 185, 340, 376, 404, 415, 524, 584, 629, 712, 779, 817, 841, 868, 896, 908, 962, 988, 1036, 1056, 1063, 1078, 1099, 1127, 1153, 1190, 1201, 1224, 1249, 1286, 1294, 1333, 1349, 1385, 1412, 1454, 1459, 1470, 1514, 1521, 1782, 3016, 3074, 3106, 3118, 3138, 3149, 3149, 3167, 3240, 3262
Zero-point energy: 104.1 kcal/mol
Entropy at 298.15 K (vibrations below 60 cm^-1 counted as 60): 395.3 J/(mol K)
Rotational constants (GHz): 2.165, 1.083, 0.850

**O=C1C[C@H](F)CN1Cl, C4H5ClFNO**

Harmonic vibrations (cm^-1): 85, 120, 158, 230, 354, 378, 480, 554, 585, 695, 796, 868, 906, 976, 990, 1057, 1106, 1191, 1194, 1248, 1275, 1301, 1348, 1380, 1413, 1452, 1518, 1810, 3037, 3080, 3118, 3127, 3151
Zero-point energy: 58.6 kcal/mol
Entropy at 298.15 K (vibrations below 60 cm^-1 counted as 60): 360.4 J/(mol K)
Rotational constants (GHz): 2.859, 1.343, 1.017